Deprotonation enthalpies (computed, gas phase, 298.15 K, ±0.019 eV)

**CCCSCCN**

{"ion_formed": "CCCSCC[NH-]", "atom": "N", "deprotonation_enthalpy_ev": 16.927}

**CCCSCCO**

{"ion_formed": "CCCSCC[O-]", "atom": "O", "deprotonation_enthalpy_ev": 16.018}

**CCCSCS(C)(=O)=O**

{"ion_formed": "CCCS[CH-]S(C)(=O)=O", "atom": "C", "deprotonation_enthalpy_ev": 15.356}
{"ion_formed": "[CH2-]S(=O)(=O)CSCCC", "atom": "C", "deprotonation_enthalpy_ev": 15.726}

**CCSCC#N**

{"ion_formed": "CCS[CH-]C#N", "atom": "C", "deprotonation_enthalpy_ev": 15.475}